## Conformers, calculated (isolated molecules, atoms numbered as in the SMILES, hydrogens last, machine-learned potential, ±0.4 kJ/mol)

### CC(=O)N/N=C/C=C\B(O)O

conformer	shape	ΔE (kJ/mol)
1	C1-C2-N4-N5 1°; C2-N4-N5-C6 180°; N5-C6-C7-C8 -180°; C7-C8-B9-O10 178°; C8-B9-O10-H19 0°	0.00
2	C1-C2-N4-N5 -163°; C2-N4-N5-C6 -51°; N5-C6-C7-C8 -155°; C7-C8-B9-O10 24°; C8-B9-O10-H19 2°; hydrogen bond O10-H···O3 2.00 Å	6.86
3	C1-C2-N4-N5 162°; C2-N4-N5-C6 52°; N5-C6-C7-C8 156°; C7-C8-B9-O10 152°; C8-B9-O10-H19 -3°; hydrogen bond O11-H···O3 2.08 Å	18.20
4	C1-C2-N4-N5 2°; C2-N4-N5-C6 -177°; N5-C6-C7-C8 22°; C7-C8-B9-O10 -108°; C8-B9-O10-H19 9°	19.06

### CC(=O)N/N=C\C=C\B(O)O

conformer	shape	ΔE (kJ/mol)
1	C1-C2-N4-N5 0°; C2-N4-N5-C6 179°; N5-C6-C7-C8 -179°; C7-C8-B9-O10 -179°; C8-B9-O10-H19 0°	0.00
2	C1-C2-N4-N5 0°; C2-N4-N5-C6 180°; N5-C6-C7-C8 -180°; C7-C8-B9-O10 -180°; C8-B9-O10-H19 180°	4.67
3	C1-C2-N4-N5 0°; C2-N4-N5-C6 180°; N5-C6-C7-C8 -179°; C7-C8-B9-O10 -179°; C8-B9-O10-H19 180°	8.65

### N#C[C@](N)(CS)CC(=O)O

conformer	shape	ΔE (kJ/mol)
1	C2-C3-N4-H11 55°; C2-C3-C5-S6 63°; C3-C5-S6-H15 -68°; C2-C3-C7-C8 -63°; C3-C7-C8-O9 -9°; hydrogen bond N4-H···O9 2.21 Å	0.00
2	C2-C3-N4-H11 -63°; C2-C3-C5-S6 63°; C3-C5-S6-H15 -69°; C2-C3-C7-C8 -179°; C3-C7-C8-O9 7°; hydrogen bond N4-H···O9 2.23 Å	6.81
3	C2-C3-N4-H11 60°; C2-C3-C5-S6 -59°; C3-C5-S6-H15 68°; C2-C3-C7-C8 -173°; C3-C7-C8-O9 -68°	10.17
4	C2-C3-N4-H11 64°; C2-C3-C5-S6 -173°; C3-C5-S6-H15 -57°; C2-C3-C7-C8 61°; C3-C7-C8-O9 5°	10.52
5	C2-C3-N4-H11 179°; C2-C3-C5-S6 177°; C3-C5-S6-H15 -82°; C2-C3-C7-C8 -63°; C3-C7-C8-O9 -11°; hydrogen bond N4-H···O9 2.23 Å	12.15

### C[C@H](S)CC#N

conformer	shape	ΔE (kJ/mol)
1	C1-C2-S3-H11 -61°; C1-C2-C4-C5 61°	0.00
2	C1-C2-S3-H11 179°; C1-C2-C4-C5 -177°	0.60
3	C1-C2-S3-H11 -56°; C1-C2-C4-C5 -61°	1.74
4	C1-C2-S3-H11 56°; C1-C2-C4-C5 -61°	3.92
5	C1-C2-S3-H11 173°; C1-C2-C4-C5 57°	5.94

### NC(=O)C1CCN(CO)CC1

conformer	shape	ΔE (kJ/mol)
1	H12-N1-C2-O3 5°; N1-C2-C4-C5 100°; C6-N7-C8-O9 69°; N7-C8-O9-H21 53°; C2 on C4 equatorial; C8 on N7 equatorial	0.00
2	H12-N1-C2-O3 169°; N1-C2-C4-C5 -54°; C6-N7-C8-O9 70°; N7-C8-O9-H21 52°; C2 on C4 axial; C8 on N7 equatorial	3.59
3	H12-N1-C2-O3 2°; N1-C2-C4-C5 -62°; C6-N7-C8-O9 166°; N7-C8-O9-H21 -54°; C2 on C4 equatorial; C8 on N7 equatorial	4.39
4	H12-N1-C2-O3 -179°; N1-C2-C4-C5 -115°; C6-N7-C8-O9 73°; N7-C8-O9-H21 48°; C2 on C4 equatorial; C8 on N7 axial	8.58
5	H12-N1-C2-O3 8°; N1-C2-C4-C5 -47°; C6-N7-C8-O9 -63°; N7-C8-O9-H21 -175°; C2 on C4 axial; C8 on N7 equatorial	9.83

### CCOc1[nH]c(SC)c(N(C)C)c1C(=O)Nc1ccc[nH]1

conformer	shape	ΔE (kJ/mol)
1	C1-C2-O3-C4 65°; C2-O3-C4-N5 -121°; N5-C6-S7-C8 -84°; C6-C9-N10-C11 -60°; C9-C13-C14-O15 -176°; hydrogen bond N21-H···O15 2.01 Å	0.00
2	C1-C2-O3-C4 -66°; C2-O3-C4-N5 -81°; N5-C6-S7-C8 -85°; C6-C9-N10-C11 69°; C9-C13-C14-O15 179°; hydrogen bond N21-H···O15 2.01 Å	10.69
3	C1-C2-O3-C4 -180°; C2-O3-C4-N5 -1°; N5-C6-S7-C8 -85°; C6-C9-N10-C11 71°; C9-C13-C14-O15 -180°; hydrogen bond N21-H···O15 2.01 Å	13.67
4	C1-C2-O3-C4 179°; C2-O3-C4-N5 2°; N5-C6-S7-C8 94°; C6-C9-N10-C11 99°; C9-C13-C14-O15 170°; hydrogen bond N21-H···O15 2.00 Å	16.02
5	C1-C2-O3-C4 175°; C2-O3-C4-N5 94°; N5-C6-S7-C8 -117°; C6-C9-N10-C11 116°; C9-C13-C14-O15 -14°; hydrogen bond N21-H···O15 2.02 Å	17.56